**Calculated conformers (isolated molecules, atoms numbered as in the SMILES, hydrogens last, machine-learned potential, ±0.1 kcal/mol)**

CCO[C@]12CCCC[C@H]1NCNC2:

| conformer | shape | relative energy (kcal/mol) |
| --- | --- | --- |
| 1 | C1-C2-O3-C4 -168°; C2-O3-C4-C5 81°; O3 on C4 equatorial; C13 on C4 axial; N10 on C9 equatorial; O3 on C4 axial; C5 on C4 equatorial; C8 on C9 axial | 0.00 |
| 2 | C1-C2-O3-C4 171°; C2-O3-C4-C5 -69°; O3 on C4 equatorial; C13 on C4 axial; N10 on C9 equatorial; O3 on C4 axial; C5 on C4 equatorial; C8 on C9 axial | 2.05 |
| 3 | C1-C2-O3-C4 70°; C2-O3-C4-C5 37°; O3 on C4 equatorial; C13 on C4 axial; N10 on C9 equatorial; O3 on C4 axial; C5 on C4 equatorial; C8 on C9 axial | 4.70 |

CCO[C@]12CCCC[C@@H]1NCNC2:

| conformer | shape | relative energy (kcal/mol) |
| --- | --- | --- |
| 1 | C1-C2-O3-C4 -173°; C2-O3-C4-C5 -55°; O3 on C4 axial; C13 on C4 equatorial; N10 on C9 equatorial; O3 on C4 axial; C5 on C4 equatorial; C8 on C9 equatorial | 0.00 |
| 2 | C1-C2-O3-C4 -174°; C2-O3-C4-C5 -55°; O3 on C4 axial; C13 on C4 equatorial; N10 on C9 equatorial; O3 on C4 axial; C5 on C4 equatorial; C8 on C9 equatorial | 3.20 |
| 3 | C1-C2-O3-C4 -167°; C2-O3-C4-C5 16°; O3 on C4 axial; C13 on C4 equatorial; N10 on C9 equatorial; O3 on C4 axial; C5 on C4 equatorial; C8 on C9 equatorial | 5.21 |

C[C@](NN)(c1ccccc1)N(O)c1nc(F)cc(S)n1:

| conformer | shape | relative energy (kcal/mol) |
| --- | --- | --- |
| 1 | C1-C2-N3-N4 70°; C2-N3-N4-H25 -148°; C1-C2-C5-C6 84°; C1-C2-N11-O12 -176°; C2-N11-O12-H32 146°; hydrogen bond O12-H···N14 1.81 Å | 0.00 |
| 2 | C1-C2-N3-N4 62°; C2-N3-N4-H25 40°; C1-C2-C5-C6 -165°; C1-C2-N11-O12 -143°; C2-N11-O12-H32 -157°; hydrogen bond N4-H···O12 2.28 Å; hydrogen bond O12-H···N14 1.85 Å | 0.60 |
| 3 | C1-C2-N3-N4 176°; C2-N3-N4-H25 74°; C1-C2-C5-C6 53°; C1-C2-N11-O12 63°; C2-N11-O12-H32 -140°; hydrogen bond O12-H···N14 1.83 Å | 0.66 |
| 4 | C1-C2-N3-N4 168°; C2-N3-N4-H25 71°; C1-C2-C5-C6 -72°; C1-C2-N11-O12 -46°; C2-N11-O12-H32 -162°; hydrogen bond O12-H···N20 1.82 Å | 1.53 |
| 5 | C1-C2-N3-N4 -171°; C2-N3-N4-H25 79°; C1-C2-C5-C6 44°; C1-C2-N11-O12 -140°; C2-N11-O12-H32 -162°; hydrogen bond N4-H···O12 2.13 Å; hydrogen bond O12-H···N20 1.83 Å | 2.18 |

CC#Cc1cc(C(C)C)n[nH]1:

| conformer | shape | relative energy (kcal/mol) |
| --- | --- | --- |
| 1 | C5-C6-C7-C8 -62° | 0.00 |
| 2 | C5-C6-C7-C8 118° | 0.28 |